Electron affinities of radicals, computed (isolated molecules, 298.15 K, machine-learned potential, ±0.6 kcal/mol)

radical: anion, electron affinity (kcal/mol)
[NH]c1ccc(C2CCC(CCl)C2=O)cc1: [NH-]c1ccc(C2CCC(CCl)C2=O)cc1, 45.2
Nc1ccc([C]2CCC(CCl)C2=O)cc1: Nc1ccc([C-]2CCC(CCl)C2=O)cc1, 47.3
O=COCC[CH]C(=O)O: O=COCC[CH-]C(=O)O, 49.2
[CH2]C(=O)CC(O)(O)COc1ccccc1: [CH2-]C(=O)CC(O)(O)COc1ccccc1, 62.0
CC(=O)[CH]C(O)(O)COc1ccccc1: CC(=O)[CH-]C(O)(O)COc1ccccc1, 62.7
CC(=O)CC([O])(O)COc1ccccc1: CC(=O)CC([O-])(O)COc1ccccc1, 73.9
[O]C(=O)CCCOC=O: O=COCCCC(=O)[O-], 83.6